Reaction energies, computed (gas phase, 298.15 K, ±0.7 kcal/mol)

reaction	type	ΔH (kcal/mol)	Gibbs energy of reaction (kcal/mol)
Fc1cccc2cc[nH]c12 + ClCl (chlorine) = Fc1c(Cl)ccc2cc[nH]c12 + Cl (hydrogen chloride)	chlorination of the aromatic ring	-26.7	-26.3
Fc1cccc2cc[nH]c12 + O[N+](=O)[O-] (nitric acid) = O=[N+]([O-])c1cc(F)c2[nH]ccc2c1 + O (water)	nitration of the aromatic ring with nitric acid	-31.2	-29.8